# Vibrations (calculated, isolated molecules, harmonic)

## O/N=C(\F)C[SiH3], C2H6FNOSi

Harmonic vibrations (cm^-1): 52, 108, 130, 281, 297, 383, 389, 522, 540, 612, 718, 777, 855, 898, 941, 964, 970, 997, 1158, 1207, 1307, 1414, 1451, 1751, 2263, 2271, 2277, 3057, 3128, 3846
Zero-point energy: 213 kJ/mol
Entropy at 298.15 K (vibrations below 60 cm^-1 counted as 60): 360.9 J/(mol K)
Rotational constants (GHz): 6.538, 1.447, 1.348

## O/N=C(/O)C[C@H]1CO1, C4H7NO3

Harmonic vibrations (cm^-1): 39, 69, 160, 279, 282, 345, 352, 408, 468, 517, 607, 639, 830, 866, 898, 904, 996, 1007, 1080, 1119, 1160, 1185, 1219, 1243, 1288, 1321, 1396, 1436, 1452, 1486, 1537, 1746, 3077, 3120, 3138, 3153, 3219, 3778, 3855
Zero-point energy: 309 kJ/mol
Entropy at 298.15 K (vibrations below 60 cm^-1 counted as 60): 375.1 J/(mol K)
Rotational constants (GHz): 3.275, 1.456, 1.121

## O/N=C(/O)CCF, C3H6FNO2

Harmonic vibrations (cm^-1): 60, 103, 173, 277, 295, 348, 374, 473, 520, 605, 651, 806, 894, 1003, 1070, 1077, 1082, 1224, 1250, 1305, 1322, 1392, 1430, 1446, 1493, 1529, 1744, 3070, 3089, 3127, 3155, 3777, 3858
Zero-point energy: 263 kJ/mol
Entropy at 298.15 K (vibrations below 60 cm^-1 counted as 60): 361.7 J/(mol K)
Rotational constants (GHz): 3.902, 1.707, 1.275